Calculated electron affinities of radicals (isolated molecules, 298.15 K, ±0.6 kcal/mol):

| radical | anion | electron affinity (kcal/mol) |
| --- | --- | --- |
| [CH2]C(=O)OC(C=C)SC=C | C=CSC(C=C)OC([CH2-])=O | 52.0 |
| CN(C)CC#C[CH]C=O | CN(C)CC#C[CH-]C=O | 50.4 |
| COC1C[N]CC2CCCCC21C(=O)Nc1ncn[nH]1 | COC1C[N-]CC2CCCCC21C(=O)Nc1ncn[nH]1 | 31.7 |
| COC1CNCC2CCCCC21C(=O)[N]c1ncn[nH]1 | COC1CNCC2CCCCC21C(=O)[N-]c1ncn[nH]1 | 84.0 |
| COC1CNCC2CCCCC21C(=O)NC1=NC=N[N]1 | COC1CNCC2CCCCC21C(=O)Nc1ncn[n-]1 | 71.5 |
| N[N]c1c(S(=O)(=O)CCl)nnc(O)c1O | N[N-]c1c(S(=O)(=O)CCl)nnc(O)c1O | 62.5 |
| NNc1c(S(=O)(=O)[CH]Cl)nnc(O)c1O | NNc1c(S(=O)(=O)[CH-]Cl)nnc(O)c1O | 66.3 |
| NNc1c(S(=O)(=O)CCl)nnc([O])c1O | NNc1c(S(=O)(=O)CCl)nnc([O-])c1O | 90.3 |
| NNc1c(S(=O)(=O)CCl)nnc(O)c1[O] | NNc1c(S(=O)(=O)CCl)nnc(O)c1[O-] | 71.7 |
| C=CC[C]1CCC(CC#N)C1=O | C=CC[C-]1CCC(CC#N)C1=O | 51.8 |
| C=CCC1CC[C](CC#N)C1=O | C=CCC1CC[C-](CC#N)C1=O | 53.6 |
| C=CCC1CCC([CH]C#N)C1=O | C=CCC1CCC([CH-]C#N)C1=O | 45.9 |